A distorted molecule: calculated positions (Å) and forces (eV/Å, ±0.009); atoms in the order of the SMILES, hydrogens last

## Fc1ccc(/C=C\c2ccccc2)cc1

Energy above the relaxed shape: 9.012 eV

F1: at (0.523, 2.800, -3.794); force (0.676, 3.234, -1.452)
C2: at (0.750, 1.731, -3.132); force (-6.553, -6.246, -7.940)
C3: at (0.969, 1.673, -1.904); force (5.568, 1.562, 9.874)
C4: at (1.054, 0.496, -1.044); force (-2.114, 3.529, -2.285)
C5: at (0.295, -0.512, -1.698); force (6.563, -2.678, 21.001)
C6: at (0.478, -1.892, -0.646); force (0.818, 1.094, -14.647)
C7: at (0.240, -1.998, 0.525); force (0.614, -1.890, 11.627)
C8: at (0.066, -0.942, 1.561); force (-8.021, 1.463, -11.012)
C9: at (0.298, -0.886, 2.767); force (6.185, -3.858, 8.375)
C10: at (-0.149, -0.010, 3.723); force (5.350, -2.887, 2.980)
C11: at (-0.929, 0.937, 3.406); force (-6.271, 5.930, -0.884)
C12: at (-1.582, 0.987, 2.156); force (1.236, -2.860, -3.852)
C13: at (-1.095, -0.073, 1.162); force (-0.817, 3.567, 1.349)
C14: at (0.122, -0.682, -2.844); force (-5.665, -1.532, -19.023)
C15: at (0.035, 0.536, -3.699); force (2.474, -1.362, 0.598)
H16: at (1.455, 2.649, -1.591); force (-0.697, -1.031, 0.453)
H17: at (1.378, 0.639, 0.028); force (-0.621, -0.707, -1.570)
H18: at (0.731, -2.800, -1.343); force (-0.594, 1.598, 1.534)
H19: at (0.434, -2.997, 0.974); force (-0.250, 0.557, -0.166)
H20: at (1.127, -1.670, 3.036); force (-1.453, 1.385, 0.361)
H21: at (0.476, 0.034, 4.640); force (-1.040, -0.273, -0.364)
H22: at (-1.323, 1.694, 4.119); force (0.818, -0.565, -0.241)
H23: at (-2.351, 1.754, 1.819); force (1.150, -1.224, 0.750)
H24: at (-1.545, -0.020, 0.100); force (0.893, -0.424, 1.919)
H25: at (-0.315, -1.719, -3.371); force (1.248, 2.765, 1.650)
H26: at (-0.325, 0.350, -4.741); force (0.502, 0.850, 0.969)